## Bond lengths and angles of C=C[C@H](N/C=C/C(F)F)c1ccco1 (calculated, gas phase, atoms numbered as in the SMILES, hydrogens last)

| bond | length (Å) |
| --- | --- |
| C1=C2 | 1.330 |
| C2-C3 | 1.508 |
| C3-N4 | 1.447 |
| N4-C5 | 1.370 |
| C5=C6 | 1.341 |
| C6-C7 | 1.473 |
| C7-F8 | 1.367 |
| C7-F9 | 1.368 |
| C3-C10 | 1.496 |
| C10:C11 | 1.355 |
| C11:C12 | 1.434 |
| C12:C13 | 1.353 |
| C13:O14 | 1.362 |
| O14:C10 | 1.361 |
| C1-H15 | 1.080 |
| C1-H16 | 1.082 |
| C2-H17 | 1.084 |
| C3-H18 | 1.096 |
| N4-H19 | 1.004 |
| C5-H20 | 1.084 |
| C6-H21 | 1.081 |
| C7-H22 | 1.090 |
| C11-H23 | 1.075 |
| C12-H24 | 1.075 |
| C13-H25 | 1.074 |

| angle | value (degrees) |
| --- | --- |
| C1-C2-C3 | 124.7 |
| C2-C3-N4 | 108.1 |
| C2-C3-C10 | 113.4 |
| N4-C3-C10 | 112.3 |
| C3-N4-C5 | 122.3 |
| N4-C5-C6 | 126.9 |
| C5-C6-C7 | 119.7 |
| C6-C7-F8 | 111.2 |
| C6-C7-F9 | 111.3 |
| F8-C7-F9 | 105.3 |
| C3-C10-C11 | 133.5 |
| C3-C10-O14 | 116.1 |
| C11-C10-O14 | 110.4 |
| C10-C11-C12 | 106.2 |